Bond dissociation enthalpy by substituent, computed (isolated molecules, 298.15 K, machine-learned potential, ±0.6 kcal/mol)

| substituent | molecule | product | bond dissociation enthalpy (kcal/mol) |
| --- | --- | --- | --- |
| fluoro | C=COC(F)C=C | [CH]=C + C=CC([O])F | 98.5 |
| 4-methylphenyl | C=COC(C=C)c1ccc(C)cc1 | [CH]=C + C=CC([O])c1ccc(C)cc1 | 101.5 |
| methylthio | C=COC(C=C)SC | [CH]=C + C=CC([O])SC | 96.1 |
| dimethylamino | C=COC(C=C)N(C)C | [CH]=C + C=CC([O])N(C)C | 100.6 |
| isopropyl | C=COC(C=C)C(C)C | [CH]=C + C=CC([O])C(C)C | 100.9 |
| trimethylsilyl | C=COC(C=C)[Si](C)(C)C | [CH]=C + C=CC([O])[Si](C)(C)C | 88.8 |
| nitro | C=COC(C=C)[N+](=O)[O-] | [CH]=C + C=CC([O])[N+](=O)[O-] | 101.6 |
| dihydroxyboryl | C=COC(C=C)B(O)O | [CH]=C + C=CC([O])B(O)O | 97.2 |
| chloromethyl | C=COC(C=C)CCl | [CH]=C + C=CC([O])CCl | 101.9 |
| propynyl | C=COC(C#CC)C=C | [CH]=C + C=CC([O])C#CC | 101.5 |
| silyl | C=COC([SiH3])C=C | [CH]=C + C=CC([O])[SiH3] | 90.7 |
| methoxy | C=COC(C=C)OC | [CH]=C + C=CC([O])OC | 99.5 |

| substituent | molecule | product | bond dissociation enthalpy (kcal/mol) |
| --- | --- | --- | --- |
| phenyl | CC(=O)COC(=O)OCc1ccccc1 | CC(=O)C[O] + O=[C]OCc1ccccc1 | 101.6 |
| ethyl | CCCOC(=O)OCC(C)=O | CCCO[C]=O + CC(=O)C[O] | 101.2 |
| methyl | CCOC(=O)OCC(C)=O | CCO[C]=O + CC(=O)C[O] | 101.1 |
| 2-thienyl | CC(=O)COC(=O)OCc1cccs1 | CC(=O)C[O] + O=[C]OCc1cccs1 | 100.9 |
| trimethylsilyl | CC(=O)COC(=O)OC[Si](C)(C)C | CC(=O)C[O] + C[Si](C)(C)CO[C]=O | 101.3 |
| bromo | CC(=O)COC(=O)OCBr | CC(=O)C[O] + O=[C]OCBr | 102.1 |
| dimethylamino | CC(=O)COC(=O)OCN(C)C | CC(=O)C[O] + CN(C)CO[C]=O | 99.4 |
| H | COC(=O)OCC(C)=O | CO[C]=O + CC(=O)C[O] | 101.2 |

| substituent | molecule | product | bond dissociation enthalpy (kcal/mol) |
| --- | --- | --- | --- |
| tert-butyl | CC(C)C1CC(=O)N(C(C)(C)C)C1 | CC(C)C1[CH]N(C(C)(C)C)C(=O)C1 + [H] | 92.4 |
| formyl | CC(C)C1CC(=O)N(C=O)C1 | CC(C)C1[CH]N(C=O)C(=O)C1 + [H] | 95.0 |
| acetyl | CC(=O)N1CC(C(C)C)CC1=O | CC(=O)N1[CH]C(C(C)C)CC1=O + [H] | 95.2 |
| ethynyl | C#CN1CC(C(C)C)CC1=O | C#CN1[CH]C(C(C)C)CC1=O + [H] | 94.9 |
| vinyl | C=CN1CC(C(C)C)CC1=O | C=CN1[CH]C(C(C)C)CC1=O + [H] | 93.9 |
| carboxy | CC(C)C1CC(=O)N(C(=O)O)C1 | CC(C)C1[CH]N(C(=O)O)C(=O)C1 + [H] | 96.1 |
| ethyl | CCN1CC(C(C)C)CC1=O | CCN1[CH]C(C(C)C)CC1=O + [H] | 92.2 |
| amino | CC(C)C1CC(=O)N(N)C1 | CC(C)C1[CH]N(N)C(=O)C1 + [H] | 94.2 |
| cyclopropyl | CC(C)C1CC(=O)N(C2CC2)C1 | CC(C)C1[CH]N(C2CC2)C(=O)C1 + [H] | 93.0 |
| trifluoromethyl | CC(C)C1CC(=O)N(C(F)(F)F)C1 | CC(C)C1[CH]N(C(F)(F)F)C(=O)C1 + [H] | 95.5 |
| nitro | CC(C)C1CC(=O)N([N+](=O)[O-])C1 | CC(C)C1[CH]N([N+](=O)[O-])C(=O)C1 + [H] | 95.7 |
| phenyl | CC(C)C1CC(=O)N(c2ccccc2)C1 | CC(C)C1[CH]N(c2ccccc2)C(=O)C1 + [H] | 93.6 |